Bond strengths, calculated (isolated molecules, 298.15 K, from a machine-learned potential, ±0.5 kcal/mol)

C=CC1CCC(S)C(CC)C1:

bond	radicals formed	bond dissociation enthalpy (kcal/mol)
C-C	[CH]=C (vinyl radical) + CCC1C[CH]CCC1S	100.0
C-S	C=CC1CC[CH]C(CC)C1 + [SH] (sulfanyl radical)	74.3
C-C	C=CC1C[CH]C(S)CC1 + [CH2]C (ethyl radical)	87.2
C-C	[CH2]C1CC(C=C)CCC1S + [CH3] (methyl radical)	88.8
C-H	[CH]=CC1CCC(S)C(CC)C1 + [H] (hydrogen atom)	111.2
C-H	C=[C]C1CCC(S)C(CC)C1 + [H] (hydrogen atom)	107.9
C-H	C=C[C]1CCC(S)C(CC)C1 + [H] (hydrogen atom)	83.9
C-H	C=CC1[CH]CC(S)C(CC)C1 + [H] (hydrogen atom)	99.5
C-H	C=CC1C[CH]C(S)C(CC)C1 + [H] (hydrogen atom)	99.1
C-H	C=CC1CC[C](S)C(CC)C1 + [H] (hydrogen atom)	93.4
S-H	C=CC1CCC([S])C(CC)C1 + [H] (hydrogen atom)	87.0
C-H	C=CC1CCC(S)[C](CC)C1 + [H] (hydrogen atom)	96.2
C-H	C=CC1CCC(S)C([CH]C)C1 + [H] (hydrogen atom)	98.5
C-H	[CH2]CC1CC(C=C)CCC1S + [H] (hydrogen atom)	100.7
C-H	C=CC1[CH]C(CC)C(S)CC1 + [H] (hydrogen atom)	99.0

C#Cc1ccc(C=C)cc1:

bond	radicals formed	bond dissociation enthalpy (kcal/mol)
C-C	[C]#C + C=Cc1cc[c]cc1	140.2
C-C	C#Cc1cc[c]cc1 + [CH]=C (vinyl radical)	116.3
C-H	[C]#Cc1ccc(C=C)cc1 + [H] (hydrogen atom)	129.9
C-H	C#Cc1[c]cc(C=C)cc1 + [H] (hydrogen atom)	113.9
C-H	C#Cc1c[c]c(C=C)cc1 + [H] (hydrogen atom)	113.1
C-H	C#Cc1ccc([C]=C)cc1 + [H] (hydrogen atom)	102.0
C-H	[CH]=Cc1ccc(C#C)cc1 + [H] (hydrogen atom)	111.0

OCCC(F)(F)F:

bond	radicals formed	bond dissociation enthalpy (kcal/mol)
C-O	[OH] (hydroxyl radical) + [CH2]CC(F)(F)F	94.5
C-C	[CH2]O + [CH2]C(F)(F)F	89.7
C-C	[CH2]CO + F[C](F)F	101.3
C-F	OCC[C](F)F + [F] (fluorine atom)	127.6
O-H	[O]CCC(F)(F)F + [H] (hydrogen atom)	106.0
C-H	O[CH]CC(F)(F)F + [H] (hydrogen atom)	95.4
C-H	OC[CH]C(F)(F)F + [H] (hydrogen atom)	103.5